Tautomers, computed (gas phase, 298.15 K, from a machine-learned potential, ±0.5 kcal/mol)

{"tautomer_a": "COC1CC(=O)N(N)C1", "tautomer_b": "COC1C=C(O)N(N)C1", "delta_h_a_to_b_kcal_per_mol": 22.5, "delta_g_a_to_b_kcal_per_mol": 23.3, "b_at_equilibrium": "<1"}
{"tautomer_a": "COC1CC(=O)N(NC(C)=O)C1", "tautomer_b": "COC1C=C(O)N(N=C(C)O)C1", "delta_h_a_to_b_kcal_per_mol": 27.8, "delta_g_a_to_b_kcal_per_mol": 28.8, "b_at_equilibrium": "<1"}
{"tautomer_a": "COC1CC(=O)N(NC(C)=O)C1", "tautomer_b": "C=C(O)NN1CC(OC)CC1=O", "delta_h_a_to_b_kcal_per_mol": 23.6, "delta_g_a_to_b_kcal_per_mol": 24.2, "b_at_equilibrium": "<1"}
{"tautomer_a": "COC1CC(=O)N(NC(C)=O)C1", "tautomer_b": "COC1CC(=O)N(N=C(C)O)C1", "delta_h_a_to_b_kcal_per_mol": 3.3, "delta_g_a_to_b_kcal_per_mol": 4.6, "b_at_equilibrium": "<1"}
{"tautomer_a": "COC1CC(=O)N(NC(C)=O)C1", "tautomer_b": "COC1C=C(O)N(NC(C)=O)C1", "delta_h_a_to_b_kcal_per_mol": 22.4, "delta_g_a_to_b_kcal_per_mol": 23.3, "b_at_equilibrium": "<1"}
{"tautomer_a": "COC1CC(=O)N(O)C1", "tautomer_b": "COC1C=C(O)N(O)C1", "delta_h_a_to_b_kcal_per_mol": 20.8, "delta_g_a_to_b_kcal_per_mol": 21.2, "b_at_equilibrium": "<1"}
{"tautomer_a": "COC1CC(=O)N(OC(C)=O)C1", "tautomer_b": "C=C(O)ON1CC(OC)C=C1O", "delta_h_a_to_b_kcal_per_mol": 42.0, "delta_g_a_to_b_kcal_per_mol": 43.3, "b_at_equilibrium": "<1"}
{"tautomer_a": "COC1CC(=O)N(OC(C)=O)C1", "tautomer_b": "COC1C=C(O)N(OC(C)=O)C1", "delta_h_a_to_b_kcal_per_mol": 16.3, "delta_g_a_to_b_kcal_per_mol": 17.4, "b_at_equilibrium": "<1"}
{"tautomer_a": "COC1CC(=O)N(OC(C)=O)C1", "tautomer_b": "C=C(O)ON1CC(OC)CC1=O", "delta_h_a_to_b_kcal_per_mol": 21.4, "delta_g_a_to_b_kcal_per_mol": 22.9, "b_at_equilibrium": "<1"}